**Reaction thermochemistry (computed, gas phase, 298.15 K, from a machine-learned potential, ±0.6 kcal/mol)**

reaction	type	ΔH (kcal/mol)
COc1ccnnn1 + ClCl → ClCOc1ccnnn1 + Cl	chlorination of a saturated carbon	-27.7